# Calculated bond lengths and angles (gas phase, atoms numbered as in the SMILES, hydrogens last)

## C1C[C@@H]2C[C@@H]3CCS[C@@H]3C[C@H]2C1

bond: length (Å)
C1-C2: 1.549
C2-C3: 1.525
C3-C4: 1.515
C4-C5: 1.532
C5-C6: 1.526
C6-C7: 1.529
C7-S8: 1.824
S8-C9: 1.833
C9-C10: 1.530
C10-C11: 1.514
C11-C12: 1.525
C12-C1: 1.549
C11-C3: 1.524
C9-C5: 1.535

angle: value (degrees)
C2-C1-C12: 106.0
C1-C2-C3: 104.4
C2-C3-C4: 117.8
C2-C3-C11: 102.6
C4-C3-C11: 110.6
C3-C4-C5: 110.7
C4-C5-C6: 111.9
C4-C5-C9: 113.2
C6-C5-C9: 104.8
C5-C6-C7: 107.2
C6-C7-S8: 106.1
C7-S8-C9: 94.3
S8-C9-C10: 111.9
S8-C9-C5: 105.2

## NCC(=O)C[C@@H](O)C1CC1

bond: length (Å)
N1-C2: 1.443
C2-C3: 1.514
C3=O4: 1.217
C3-C5: 1.510
C5-C6: 1.536
C6-O7: 1.412
C6-C8: 1.515
C8-C9: 1.505
C9-C10: 1.505
C10-C8: 1.497

angle: value (degrees)
N1-C2-C3: 116.4
C2-C3-O4: 121.5
C2-C3-C5: 117.6
O4-C3-C5: 120.9
C3-C5-C6: 110.3
C5-C6-O7: 111.1
C5-C6-C8: 111.2
O7-C6-C8: 112.2
C6-C8-C9: 120.8
C6-C8-C10: 119.8
C9-C8-C10: 60.2
C8-C9-C10: 59.7
C9-C10-C8: 60.2

## C[C@@H]1SCC[C@H]2CCCCC[C@@H]21

bond: length (Å)
C1-C2: 1.527
C2-S3: 1.813
S3-C4: 1.802
C4-C5: 1.517
C5-C6: 1.535
C6-C7: 1.534
C7-C8: 1.527
C8-C9: 1.527
C9-C10: 1.531
C10-C11: 1.526
C11-C12: 1.538
C12-C2: 1.543
C12-C6: 1.539

angle: value (degrees)
C1-C2-S3: 111.1
C1-C2-C12: 114.2
S3-C2-C12: 112.4
C2-S3-C4: 97.6
S3-C4-C5: 111.4
C4-C5-C6: 115.8
C5-C6-C7: 105.8
C5-C6-C12: 112.9
C7-C6-C12: 114.9
C6-C7-C8: 119.8
C7-C8-C9: 112.8
C8-C9-C10: 114.6
C9-C10-C11: 115.5
C10-C11-C12: 116.3